# Calculated reaction energies (gas phase, 298.15 K, machine-learned potential, ±3 kJ/mol)

reaction	type	heat of reaction (kJ/mol)	ΔG (kJ/mol)
NS(=O)(=O)Cc1ccc(C(F)(F)F)cc1 + chlorine, ClCl → NS(=O)(=O)Cc1ccc(C(F)(F)F)c(Cl)c1 + hydrogen chloride, Cl	chlorination of the aromatic ring	-108	-105
NS(=O)(=O)Cc1ccc(C(F)(F)F)cc1 + methane, C → CS(N)(=O)=O + Cc1ccc(C(F)(F)F)cc1	exchange of groups with methane	10	-4
COC(=O)c1cccc(C=CCCl)c1 + water, O → COC(=O)c1cccc(CC(O)CCl)c1	addition of water to the C=C bond	-44	6
COC(=O)c1cccc(C=CCCl)c1 + chlorine, ClCl → O=C(OCCl)c1cccc(C=CCCl)c1 + hydrogen chloride, Cl	chlorination of a saturated carbon	-112	-109
NCC(C=O)COC(F)(F)F + hydrogen, [H][H] → NCC(CO)COC(F)(F)F	hydrogenation of the C=O bond	-81	-41
NCC(C=O)COC(F)(F)F + methanol, CO → COC(O)C(CN)COC(F)(F)F	addition of methanol to the carbonyl group	-66	-9